## Geometry, computed (gas phase, Å, at the energy minimum)

29
C11H15NO2
C 0.02 2.59 -0.57
H -0.21 3.62 -0.80
H 0.69 -1.06 0.21
C 1.52 0.92 0.17
H -1.53 -0.77 -2.81
H 4.53 -1.10 2.78
O 2.06 -0.53 2.39
C -1.56 -1.96 -0.34
N -0.97 1.71 -0.74
H 4.80 -1.03 1.02
C -3.06 -0.06 0.21
H -3.93 -0.69 0.05
C -1.91 -0.52 -0.68
C 2.96 -0.19 1.68
H -0.76 -2.35 -0.97
H 4.97 0.43 1.98
O 2.80 0.55 0.55
C -0.73 0.42 -0.47
C 1.29 2.25 -0.11
H -2.59 0.59 -2.41
C -2.33 -0.43 -2.15
H -1.26 -2.07 0.70
H -2.44 -2.59 -0.51
H -2.79 -0.12 1.26
C 0.51 -0.02 -0.01
H -3.33 0.97 -0.02
C 4.41 -0.50 1.88
H 2.06 2.99 0.02
H -3.21 -1.07 -2.32
SMILES: CC(=O)Oc1ccnc(C(C)(C)C)c1

35
C11H13N5O4S2
N -2.28 3.69 0.43
C 3.06 0.63 -1.05
H 1.25 -0.66 0.75
H -4.27 0.22 1.01
C 2.31 -0.15 -2.09
H 4.85 0.73 0.86
H -2.50 -1.48 0.76
S -2.65 -1.83 -3.02
C -1.25 0.34 0.73
H -0.60 0.81 1.47
H -3.37 0.99 2.35
N -2.02 -1.64 -1.55
S 1.67 -1.70 -1.39
O -2.84 -1.61 3.46
H -2.49 -1.96 4.29
C -2.34 2.53 0.44
C -1.79 -1.18 2.74
N -2.43 1.19 0.41
H 1.49 0.45 -2.49
N -1.15 0.05 -2.84
C 5.14 1.10 -0.12
N -1.89 -0.54 -3.72
O -0.65 -1.24 3.13
H 0.09 0.83 -0.82
H 4.98 2.17 -0.16
C 0.64 -1.09 -0.04
C -0.42 -0.07 -0.47
O 2.53 1.31 -0.21
H 0.16 -1.99 0.35
H 2.97 -0.45 -2.90
C -3.28 0.47 1.39
O 4.38 0.44 -1.14
C -2.22 -0.65 1.41
H 6.18 0.86 -0.33
C -1.24 -0.58 -1.62
SMILES: COC(=O)CSC[C@@H](c1nnsn1)[C@@H]1[C@@H](C(=O)O)CN1C#N

35
C11H13N5O4S2
O 2.10 3.30 0.97
N -1.34 -2.02 -3.12
C -1.71 -1.18 -2.16
H 0.32 -3.61 1.52
S 1.51 1.16 -1.06
H 1.74 -1.74 0.85
H 0.52 -2.30 -1.10
N -1.08 -2.51 0.31
C 2.55 3.56 2.31
H -1.27 0.10 -0.56
O -0.67 0.29 1.68
C -1.68 -3.56 -0.27
C 0.57 -0.23 1.70
C -0.20 -2.65 1.49
H 0.90 -0.45 -2.66
H 2.01 4.41 2.72
H -0.58 2.24 -0.53
C 0.31 0.23 -2.04
H -0.71 -2.45 2.42
N -2.24 -4.43 -0.80
C -0.72 -0.55 -1.23
N -3.05 -0.95 -2.02
O 1.49 0.26 2.32
H -0.62 1.17 2.09
C 0.82 2.96 0.87
H 3.61 3.78 2.21
C 0.69 -1.51 0.92
H 0.60 3.39 -1.20
C -0.09 -1.68 -0.42
S -2.71 -2.52 -3.81
H 2.39 2.68 2.93
O 0.04 2.97 1.80
H -0.20 0.91 -2.73
C 0.46 2.55 -0.53
N -3.74 -1.63 -2.88
SMILES: COC(=O)CSC[C@@H](c1nnsn1)[C@H]1[C@@H](C(=O)O)CN1C#N

38
C10H22FN3SSi
C 2.28 0.36 2.69
H -1.66 -3.50 0.98
H -0.03 3.06 0.86
H -1.50 -4.30 -0.59
C -2.86 -2.16 -1.00
H -1.18 1.02 -0.23
H -1.30 1.82 -3.67
C -0.92 0.21 -0.92
N -1.42 -2.23 -0.71
H 3.02 -0.39 2.42
H -3.10 -1.21 -1.47
C -0.93 -1.07 -0.07
H 2.73 1.05 3.40
H -3.11 -2.97 -1.68
N 1.21 0.11 0.02
C 0.56 0.38 -1.24
H 3.45 3.03 1.20
N -1.67 0.43 -2.14
H -0.08 -3.60 0.18
H 0.85 -0.41 -1.95
H 0.64 -1.39 1.43
C -1.14 -3.47 0.01
C -1.20 1.72 -2.60
C 0.56 -1.16 0.37
H 0.66 3.15 2.48
C 0.32 2.46 1.71
H -1.75 2.52 -2.10
H 1.46 -0.14 3.20
S 0.62 1.95 -2.12
H 3.94 1.65 0.21
H -0.53 1.91 2.10
Si 1.69 1.31 1.19
C 3.10 2.30 0.47
F -1.68 -0.79 1.11
H -1.41 -0.28 -2.81
H -3.45 -2.27 -0.09
H 1.04 -1.96 -0.21
H 2.79 2.84 -0.42
SMILES: CN(C)[C@@]1(F)CN([Si](C)(C)C)[C@@H]2SCN[C@H]21

26
C8H13F3O2
C 0.02 1.01 0.99
C 1.42 0.38 -0.86
H 1.53 -1.48 0.24
H -1.98 0.67 0.38
F -1.03 -0.23 3.36
H 2.35 0.63 -0.34
H 2.40 0.24 -2.75
F -2.16 1.51 2.78
C -0.38 -1.45 -0.73
C 1.55 0.77 -2.31
O 0.38 1.23 -0.36
C -1.08 -1.27 0.61
C 1.11 -1.11 -0.69
H -2.06 -1.75 0.58
C -1.86 0.25 2.43
H -0.15 1.98 1.44
H -0.50 -1.80 1.38
F -3.00 -0.46 2.52
H -0.48 -2.50 -1.02
H 0.65 0.46 -2.85
H 1.14 2.60 -1.93
O 1.80 2.15 -2.47
H 0.83 0.51 1.54
H -0.89 -0.87 -1.50
C -1.26 0.18 1.04
H 1.64 -1.64 -1.49
SMILES: OC[C@@H]1CCC[C@@H](C(F)(F)F)CO1